## Proton affinities of CS(=O)(=O)CC(O)CF, calculated (isolated molecules, 298.15 K, ±0.02 eV)

ion formed: atom; proton affinity (eV)
CS(=O)(=[OH+])CC(O)CF: O; 8.587